Calculated effects of one substituent (gas phase, 298.15 K, from a machine-learned potential, ±2 kJ/mol)

Bond dissociation enthalpy

substituent: molecule, product, bond dissociation enthalpy (kJ/mol)
vinyl: C=CCCCCOO, [CH2]C=C + [CH2]CCOO, 310.3
methylthio: CSCCCCOO, [CH2]SC + [CH2]CCOO, 340.1
cyano: N#CCCCCOO, [CH2]C#N + [CH2]CCOO, 358.5
hydroxy: OCCCCOO, [CH2]O + [CH2]CCOO, 368.4
benzyl: OOCCCCCc1ccccc1, [CH2]CCOO + [CH2]Cc1ccccc1, 373.8
H: CCCCOO, [CH3] + [CH2]CCOO, 373.9
acetoxy: CC(=O)OCCCCOO, [CH2]OC(C)=O + [CH2]CCOO, 386.2
trifluoromethyl: OOCCCCC(F)(F)F, [CH2]CCOO + [CH2]C(F)(F)F, 388.2

Imine formation with methylamine with CN

substituent: molecule, product, reaction enthalpy (kJ/mol)
carboxy: O=C(O)C(=O)CF, CN=C(CF)C(=O)O + O, -28.4
H: O=CCF, CN=CCF + O, -25.5
vinyl: C=CC(=O)CF, C=CC(CF)=NC + O, -7.3
fluoromethyl: O=C(CF)CF, CN=C(CF)CF + O, -7.0
hydroxymethyl: O=C(CO)CF, CN=C(CO)CF + O, -6.2
oxiranyl: O=C(CF)C1CO1, CN=C(CF)C1CO1 + O, -5.9
benzyl: O=C(CF)Cc1ccccc1, CN=C(CF)Cc1ccccc1 + O, -5.0
2-hydroxyethyl: O=C(CF)CCO, CN=C(CF)CCO + O, -4.6
methoxymethyl: COCC(=O)CF, CN=C(CF)COC + O, -4.5
aminomethyl: NCC(=O)CF, CN=C(CN)CF + O, -0.5
phenyl: O=C(CF)c1ccccc1, CN=C(CF)c1ccccc1 + O, 0.6
ethyl: CCC(=O)CF, CCC(CF)=NC + O, 1.6

Proton affinity

substituent: molecule, product, proton affinity (kJ/mol)
methylsulfonyl: CS(=O)(=O)c1ccnc(C(N)=O)n1, CS(=O)(=O)c1cc[nH+]c(C(N)=O)n1, 885.4
carboxy: NC(=O)c1nccc(C(=O)O)n1, NC(=O)c1nc(C(=O)O)cc[nH+]1, 890.5
acetyl: CC(=O)c1ccnc(C(N)=O)n1, CC(=O)c1cc[nH+]c(C(N)=O)n1, 905.8
chloro: NC(=O)c1nccc(Cl)n1, NC(=O)c1nc(Cl)cc[nH+]1, 909.0
H: NC(=O)c1ncccn1, NC(=O)c1nccc[nH+]1, 920.0
hydroxy: NC(=O)c1nccc(O)n1, NC(=O)c1nc(O)cc[nH+]1, 928.4
mercapto: NC(=O)c1nccc(S)n1, NC(=O)c1nc(S)cc[nH+]1, 931.8
tert-butyl: CC(C)(C)c1ccnc(C(N)=O)n1, CC(C)(C)c1cc[nH+]c(C(N)=O)n1, 944.6
methylthio: CSc1ccnc(C(N)=O)n1, CSc1cc[nH+]c(C(N)=O)n1, 945.2
cyclopropyl: NC(=O)c1nccc(C2CC2)n1, NC(=O)c1nc(C2CC2)cc[nH+]1, 949.5
amino: NC(=O)c1nccc(N)n1, NC(=O)c1nc(N)cc[nH+]1, 969.7
dimethylamino: CN(C)c1ccnc(C(N)=O)n1, CN(C)c1cc[nH+]c(C(N)=O)n1, 990.7